Electron affinities of radicals, calculated (gas phase, 298.15 K, ±2 kJ/mol):

radical: anion, electron affinity (kJ/mol)
- CC(=O)NCNC(=O)[C](N)N(C)C: CC(=O)NCNC(=O)[C-](N)N(C)C, 121
- CC(=O)NCNC(=O)[C](N)Oc1ccccc1: CC(=O)NCNC(=O)[C-](N)Oc1ccccc1, 146
- CC(=O)NCNC(=O)[C](N)OC(C)=O: CC(=O)NCNC(=O)[C-](N)OC(C)=O, 176
- CC(=O)NCNC(=O)C([NH])N(C)C: CC(=O)NCNC(=O)C([NH-])N(C)C, 179
- [CH2]C(=O)NCNC(=O)C(N)N(C)C: [CH2-]C(=O)NCNC(=O)C(N)N(C)C, 186
- [CH2]C(=O)NCNC(=O)C(N)Oc1ccccc1: [CH2-]C(=O)NCNC(=O)C(N)Oc1ccccc1, 204
- [CH2]C(=O)NCNC(=O)C(N)OC(C)=O: [CH2-]C(=O)NCNC(=O)C(N)OC(C)=O, 205
- [CH2]C(=O)OC(N)C(=O)NCNC(C)=O: [CH2-]C(=O)OC(N)C(=O)NCNC(C)=O, 239
- CC(=O)[N]CNC(=O)C(N)N(C)C: CC(=O)[N-]CNC(=O)C(N)N(C)C, 303
- CC(=O)[N]CNC(=O)C(N)OC(C)=O: CC(=O)[N-]CNC(=O)C(N)OC(C)=O, 311
- CC(=O)[N]CNC(=O)C(N)Oc1ccccc1: CC(=O)[N-]CNC(=O)C(N)Oc1ccccc1, 320
- CC(=O)NC[N]C(=O)C(N)N(C)C: CC(=O)NC[N-]C(=O)C(N)N(C)C, 323
- CC(=O)NC[N]C(=O)C(N)OC(C)=O: CC(=O)NC[N-]C(=O)C(N)OC(C)=O, 340
- CC(=O)NC[N]C(=O)C(N)Oc1ccccc1: CC(=O)NC[N-]C(=O)C(N)Oc1ccccc1, 343